Bond dissociation enthalpies (calculated, isolated molecules, 298.15 K, some bonds left out, machine-learned potential, ±1.9 kJ/mol)

**CC(C)(C=O)CN**

| bond | radicals formed | bond dissociation enthalpy (kJ/mol) |
| --- | --- | --- |
| C-C | [CH3] (methyl radical) + C[C](C=O)CN | 330 |
| C-C | C[C](C)CN + [CH]=O (formyl radical) | 345 |
| C-C | C[C](C)C=O + [CH2]N | 291 |
| C-N | [CH2]C(C)(C)C=O + [NH2] (amino radical) | 362 |
| C-H | [CH2]C(C)(C=O)CN + [H] (hydrogen atom) | 424 |
| C-H | CC(C)([C]=O)CN + [H] (hydrogen atom) | 374 |
| C-H | CC(C)([CH]N)C=O + [H] (hydrogen atom) | 388 |
| N-H | CC(C)(C=O)C[NH] + [H] (hydrogen atom) | 419 |

**COCC(F)NC(C)=O**

| bond | radicals formed | bond dissociation enthalpy (kJ/mol) |
| --- | --- | --- |
| C-O | [CH3] (methyl radical) + CC(=O)NC(F)C[O] | 354 |
| C-O | C[O] (methoxy radical) + [CH2]C(F)NC(C)=O | 365 |
| C-C | [CH2]OC + CC(=O)N[CH]F | 370 |
| C-F | COC[CH]NC(C)=O + [F] (fluorine atom) | 463 |
| C-N | COC[CH]F + CC([NH])=O | 428 |
| C-N | COCC([NH])F + C[C]=O (acetyl radical) | 405 |
| C-C | COCC(F)N[C]=O + [CH3] (methyl radical) | 374 |
| C-H | [CH2]OCC(F)NC(C)=O + [H] (hydrogen atom) | 407 |
| C-H | CO[CH]C(F)NC(C)=O + [H] (hydrogen atom) | 401 |
| C-H | COC[C](F)NC(C)=O + [H] (hydrogen atom) | 424 |
| N-H | COCC(F)[N]C(C)=O + [H] (hydrogen atom) | 456 |
| C-H | [CH2]C(=O)NC(F)COC + [H] (hydrogen atom) | 412 |

**CCNC(=S)NBr**

| bond | radicals formed | bond dissociation enthalpy (kJ/mol) |
| --- | --- | --- |
| C-C | [CH3] (methyl radical) + [CH2]NC(=S)NBr | 352 |
| C-N | [CH2]C (ethyl radical) + [NH]C(=S)NBr | 354 |
| C-N | CCN[C]=S + [NH]Br | 336 |
| Br-N | CCNC([NH])=S + [Br] (bromine atom) | 182 |
| C-H | [CH2]CNC(=S)NBr + [H] (hydrogen atom) | 428 |
| C-H | C[CH]NC(=S)NBr + [H] (hydrogen atom) | 388 |
| N-H | CC[N]C(=S)NBr + [H] (hydrogen atom) | 419 |
| N-H | CCNC(=S)[N]Br + [H] (hydrogen atom) | 378 |

**N#CCNC(=O)c1cccc(CO)c1**

| bond | radicals formed | bond dissociation enthalpy (kJ/mol) |
| --- | --- | --- |
| C-C | [C]#N + [CH2]NC(=O)c1cccc(CO)c1 | 459 |
| C-N | [CH2]C#N + [NH]C(=O)c1cccc(CO)c1 | 350 |
| C-N | N#CC[NH] + O=[C]c1cccc(CO)c1 | 402 |
| C-C | N#CCN[C]=O + OCc1c[c]ccc1 | 430 |
| C-C | N#CCNC(=O)c1c[c]ccc1 + [CH2]O | 417 |
| C-O | [CH2]c1cccc(C(=O)NCC#N)c1 + [OH] (hydroxyl radical) | 342 |
| C-H | N#C[CH]NC(=O)c1cccc(CO)c1 + [H] (hydrogen atom) | 353 |
| N-H | N#CC[N]C(=O)c1cccc(CO)c1 + [H] (hydrogen atom) | 448 |
| C-H | N#CCNC(=O)c1[c]ccc(CO)c1 + [H] (hydrogen atom) | 465 |
| C-H | N#CCNC(=O)c1c[c]cc(CO)c1 + [H] (hydrogen atom) | 473 |
| C-H | N#CCNC(=O)c1cc[c]c(CO)c1 + [H] (hydrogen atom) | 473 |
| C-H | N#CCNC(=O)c1cccc([CH]O)c1 + [H] (hydrogen atom) | 347 |
| O-H | N#CCNC(=O)c1cccc(C[O])c1 + [H] (hydrogen atom) | 440 |
| C-H | N#CCNC(=O)c1[c]c(CO)ccc1 + [H] (hydrogen atom) | 467 |

**NC1CCC(F)C1**

| bond | radicals formed | bond dissociation enthalpy (kJ/mol) |
| --- | --- | --- |
| C-N | [NH2] (amino radical) + FC1C[CH]CC1 | 350 |
| C-F | NC1C[CH]CC1 + [F] (fluorine atom) | 471 |
| N-H | [NH]C1CCC(F)C1 + [H] (hydrogen atom) | 419 |
| C-H | N[C]1CCC(F)C1 + [H] (hydrogen atom) | 378 |
| C-H | NC1[CH]CC(F)C1 + [H] (hydrogen atom) | 405 |
| C-H | NC1C[CH]C(F)C1 + [H] (hydrogen atom) | 408 |
| C-H | NC1CC[C](F)C1 + [H] (hydrogen atom) | 413 |
| C-H | NC1[CH]C(F)CC1 + [H] (hydrogen atom) | 411 |

**COC(=O)C(C)COC(C)=O**

| bond | radicals formed | bond dissociation enthalpy (kJ/mol) |
| --- | --- | --- |
| C-O | [CH3] (methyl radical) + CC(=O)OCC(C)C([O])=O | 369 |
| C-O | C[O] (methoxy radical) + CC(=O)OCC(C)[C]=O | 421 |
| C-C | CO[C]=O + C[CH]COC(C)=O | 387 |
| C-C | COC(=O)[CH]COC(C)=O + [CH3] (methyl radical) | 357 |
| C-C | C[CH]C(=O)OC + [CH2]OC(C)=O | 344 |
| C-O | [CH2]C(C)C(=O)OC + CC([O])=O | 375 |
| C-O | COC(=O)C(C)C[O] + C[C]=O (acetyl radical) | 419 |
| C-C | COC(=O)C(C)CO[C]=O + [CH3] (methyl radical) | 397 |
| C-H | [CH2]OC(=O)C(C)COC(C)=O + [H] (hydrogen atom) | 416 |
| C-H | COC(=O)[C](C)COC(C)=O + [H] (hydrogen atom) | 387 |
| C-H | [CH2]C(COC(C)=O)C(=O)OC + [H] (hydrogen atom) | 428 |
| C-H | COC(=O)C(C)[CH]OC(C)=O + [H] (hydrogen atom) | 415 |
| C-H | [CH2]C(=O)OCC(C)C(=O)OC + [H] (hydrogen atom) | 413 |

**Nc1ccc(C2C(=O)NC2Cl)cc1**

| bond | radicals formed | bond dissociation enthalpy (kJ/mol) |
| --- | --- | --- |
| C-N | [NH2] (amino radical) + O=C1NC(Cl)C1c1cc[c]cc1 | 439 |
| C-C | Nc1cc[c]cc1 + O=C1[CH]C(Cl)N1 | 442 |
| C-Cl | Nc1ccc(C2[CH]NC2=O)cc1 + [Cl] (chlorine atom) | 355 |
| N-H | [NH]c1ccc(C2C(=O)NC2Cl)cc1 + [H] (hydrogen atom) | 383 |
| C-H | Nc1[c]cc(C2C(=O)NC2Cl)cc1 + [H] (hydrogen atom) | 475 |
| C-H | Nc1c[c]c(C2C(=O)NC2Cl)cc1 + [H] (hydrogen atom) | 472 |
| C-H | Nc1ccc([C]2C(=O)NC2Cl)cc1 + [H] (hydrogen atom) | 352 |
| C-H | Nc1ccc(C2[C](Cl)NC2=O)cc1 + [H] (hydrogen atom) | 410 |

**Clc1cscc1Cl**

| bond | radicals formed | bond dissociation enthalpy (kJ/mol) |
| --- | --- | --- |
| C-Cl | [Cl] (chlorine atom) + Clc1[c]csc1 | 411 |
| C-H | Clc1[c]scc1Cl + [H] (hydrogen atom) | 500 |